Bond strengths of CC#CC(Br)CCc1ccc(F)cc1 (computed, isolated molecules, 298.15 K, from a machine-learned potential, ±2 kJ/mol)

bond: radicals formed | bond dissociation enthalpy (kJ/mol)
C-Br: CC#C[CH]CCc1ccc(F)cc1 + [Br] | 246.7
C-C: [CH2]C(Br)C#CC + [CH2]c1ccc(F)cc1 | 323.6
C-C: CC#C[CH]Br + [CH2]Cc1ccc(F)cc1 | 335.1
C-H: CC#C[C](Br)CCc1ccc(F)cc1 + [H] | 362.9
C-H: CC#CC(Br)C[CH]c1ccc(F)cc1 + [H] | 371.6
C-H: [CH2]C#CC(Br)CCc1ccc(F)cc1 + [H] | 379.6
C-H: CC#CC(Br)[CH]Cc1ccc(F)cc1 + [H] | 408.3
C-C: [CH2]CC(Br)C#CC + Fc1cc[c]cc1 | 438.3
C-H: CC#CC(Br)CCc1[c]cc(F)cc1 + [H] | 472.9
C-H: CC#CC(Br)CCc1c[c]c(F)cc1 + [H] | 481.3
C-C: [C]#CC + Fc1ccc(CC[CH]Br)cc1 | 509.2
C-F: CC#CC(Br)CCc1cc[c]cc1 + [F] | 529.6
C-C: [CH3] + [C]#CC(Br)CCc1ccc(F)cc1 | 530.1